# Calculated conformers of O=C(CC1CCC1)[C@H]1C[C@H]2CNCC[C@@H]2N1 (gas phase, atoms numbered as in the SMILES, hydrogens last, ±0.4 kJ/mol)

conformer,shape,ΔE (kJ/mol)
1,O1-C2-C3-C4 -77°; C2-C3-C4-C5 -176°; O1-C2-C8-C9 -115°; C9 on C10 equatorial; N16 on C15 equatorial,0.0
2,O1-C2-C3-C4 15°; C2-C3-C4-C5 171°; O1-C2-C8-C9 -110°; C9 on C10 equatorial; N16 on C15 equatorial,2.3
3,O1-C2-C3-C4 -15°; C2-C3-C4-C5 -73°; O1-C2-C8-C9 -118°; C9 on C10 equatorial; N16 on C15 equatorial; hydrogen bond N16-H···O1 2.21 Å,3.6
4,O1-C2-C3-C4 77°; C2-C3-C4-C5 -68°; O1-C2-C8-C9 -115°; C9 on C10 equatorial; N16 on C15 equatorial; hydrogen bond N16-H···O1 2.21 Å,7.0
5,O1-C2-C3-C4 38°; C2-C3-C4-C5 177°; O1-C2-C8-C9 108°; C9 on C10 equatorial; N16 on C15 equatorial,8.3